Conformers, computed (isolated molecules, atoms numbered as in the SMILES, hydrogens last, ±0.4 kJ/mol)

**CC(C)(C(=O)Nc1cccc2cnccc12)n1ncnn1**

{"conformer": "1", "shape": "C1-C2-C4-O5 98°; C2-C4-N6-C7 179°; C4-N6-C7-C8 -12°; C1-C2-N17-N18 -148°; hydrogen bond N6-H···N21 2.11 Å", "energy_above_the_lowest_kj_per_mol": 0.0}
{"conformer": "2", "shape": "C1-C2-C4-O5 95°; C2-C4-N6-C7 176°; C4-N6-C7-C8 6°; C1-C2-N17-N18 48°; hydrogen bond N6-H···N18 2.02 Å", "energy_above_the_lowest_kj_per_mol": 1.3}
{"conformer": "3", "shape": "C1-C2-C4-O5 86°; C2-C4-N6-C7 170°; C4-N6-C7-C8 -117°; C1-C2-N17-N18 -148°; hydrogen bond N6-H···N21 2.18 Å", "energy_above_the_lowest_kj_per_mol": 9.9}

**CC(C)(C(=O)O)[C@@H]1C[C@H](Br)SCS1**

{"conformer": "1", "shape": "C1-C2-C4-O5 93°; C2-C4-O6-H20 176°; C1-C2-C7-C8 179°; C2 on C7 equatorial; Br10 on C9 equatorial", "energy_above_the_lowest_kj_per_mol": 0.0}
{"conformer": "2", "shape": "C1-C2-C4-O5 -5°; C2-C4-O6-H20 180°; C1-C2-C7-C8 62°; C2 on C7 equatorial; Br10 on C9 equatorial", "energy_above_the_lowest_kj_per_mol": 1.8}
{"conformer": "3", "shape": "C1-C2-C4-O5 175°; C2-C4-O6-H20 -178°; C1-C2-C7-C8 66°; C2 on C7 equatorial; Br10 on C9 equatorial", "energy_above_the_lowest_kj_per_mol": 3.5}
{"conformer": "4", "shape": "C1-C2-C4-O5 105°; C2-C4-O6-H20 178°; C1-C2-C7-C8 176°", "energy_above_the_lowest_kj_per_mol": 4.9}
{"conformer": "5", "shape": "C1-C2-C4-O5 41°; C2-C4-O6-H20 -177°; C1-C2-C7-C8 -53°; C2 on C7 equatorial; Br10 on C9 equatorial", "energy_above_the_lowest_kj_per_mol": 8.5}

**CC(C)(C(=O)O)[C@@H]1C[C@@H](NN)Cc2nc(C(F)F)ccc21**

{"conformer": "1", "shape": "C1-C2-C4-O5 164°; C2-C4-O6-H28 -176°; C1-C2-C7-C8 54°; C8-C9-N10-N11 -72°; C9-N10-N11-H34 -85°", "energy_above_the_lowest_kj_per_mol": 0.0}
{"conformer": "2", "shape": "C1-C2-C4-O5 71°; C2-C4-O6-H28 178°; C1-C2-C7-C8 -172°; C8-C9-N10-N11 -74°; C9-N10-N11-H34 -89°", "energy_above_the_lowest_kj_per_mol": 1.0}
{"conformer": "3", "shape": "C1-C2-C4-O5 143°; C2-C4-O6-H28 -177°; C1-C2-C7-C8 88°; C8-C9-N10-N11 178°; C9-N10-N11-H34 85°", "energy_above_the_lowest_kj_per_mol": 1.2}
{"conformer": "4", "shape": "C1-C2-C4-O5 -116°; C2-C4-O6-H28 -179°; C1-C2-C7-C8 -168°; C8-C9-N10-N11 -178°; C9-N10-N11-H34 85°", "energy_above_the_lowest_kj_per_mol": 2.7}
{"conformer": "5", "shape": "C1-C2-C4-O5 106°; C2-C4-O6-H28 178°; C1-C2-C7-C8 -61°; C8-C9-N10-N11 70°; C9-N10-N11-H34 -88°", "energy_above_the_lowest_kj_per_mol": 7.8}

**CC(C)(C(=O)O)[C@@H]1C[C@H](NN)Cc2nc(C(F)F)ccc21**

{"conformer": "1", "shape": "C1-C2-C4-O5 162°; C2-C4-O6-H28 -175°; C1-C2-C7-C8 77°; C8-C9-N10-N11 75°; C9-N10-N11-H34 -87°", "energy_above_the_lowest_kj_per_mol": 0.0}
{"conformer": "2", "shape": "C1-C2-C4-O5 80°; C2-C4-O6-H28 177°; C1-C2-C7-C8 -168°; C8-C9-N10-N11 166°; C9-N10-N11-H34 -30°", "energy_above_the_lowest_kj_per_mol": 0.8}
{"conformer": "3", "shape": "C1-C2-C4-O5 5°; C2-C4-O6-H28 -178°; C1-C2-C7-C8 70°; C8-C9-N10-N11 72°; C9-N10-N11-H34 -87°", "energy_above_the_lowest_kj_per_mol": 1.0}
{"conformer": "4", "shape": "C1-C2-C4-O5 4°; C2-C4-O6-H28 -179°; C1-C2-C7-C8 71°; C8-C9-N10-N11 70°; C9-N10-N11-H34 88°", "energy_above_the_lowest_kj_per_mol": 1.8}
{"conformer": "5", "shape": "C1-C2-C4-O5 1°; C2-C4-O6-H28 -179°; C1-C2-C7-C8 70°; C8-C9-N10-N11 -70°; C9-N10-N11-H34 86°", "energy_above_the_lowest_kj_per_mol": 6.0}

**CC(C)(C(=O)Oc1ccccc1)[C@@H]1CCCC[C@@H]1NN**

{"conformer": "1", "shape": "C1-C2-C4-O5 178°; C2-C4-O6-C7 -177°; C4-O6-C7-C8 -105°; C1-C2-C13-C14 -175°; C17-C18-N19-N20 64°; C2 on C13 equatorial; N19 on C18 axial", "energy_above_the_lowest_kj_per_mol": 0.0}
{"conformer": "2", "shape": "C1-C2-C4-O5 176°; C2-C4-O6-C7 -176°; C4-O6-C7-C8 49°; C1-C2-C13-C14 -174°; C17-C18-N19-N20 67°; C2 on C13 equatorial; N19 on C18 axial", "energy_above_the_lowest_kj_per_mol": 3.1}
{"conformer": "3", "shape": "C1-C2-C4-O5 -53°; C2-C4-O6-C7 173°; C4-O6-C7-C8 96°; C1-C2-C13-C14 -76°; C17-C18-N19-N20 65°; C2 on C13 equatorial; N19 on C18 axial", "energy_above_the_lowest_kj_per_mol": 7.3}
{"conformer": "4", "shape": "C1-C2-C4-O5 122°; C2-C4-O6-C7 179°; C4-O6-C7-C8 -91°; C1-C2-C13-C14 -74°; C17-C18-N19-N20 71°; C2 on C13 equatorial; N19 on C18 axial", "energy_above_the_lowest_kj_per_mol": 8.6}

**CC(C)(C(=O)Oc1ccccc1)[C@@H]1CCCC[C@H]1NN**

{"conformer": "1", "shape": "C1-C2-C4-O5 96°; C2-C4-O6-C7 -177°; C4-O6-C7-C8 46°; C1-C2-C13-C14 -52°; C17-C18-N19-N20 -67°; C2 on C13 equatorial; N19 on C18 equatorial", "energy_above_the_lowest_kj_per_mol": 0.0}
{"conformer": "2", "shape": "C1-C2-C4-O5 111°; C2-C4-O6-C7 -172°; C4-O6-C7-C8 125°; C1-C2-C13-C14 -56°; C17-C18-N19-N20 -112°; C2 on C13 equatorial; N19 on C18 equatorial", "energy_above_the_lowest_kj_per_mol": 5.7}
{"conformer": "3", "shape": "C1-C2-C4-O5 -3°; C2-C4-O6-C7 176°; C4-O6-C7-C8 62°; C1-C2-C13-C14 76°; C17-C18-N19-N20 58°; C2 on C13 equatorial; N19 on C18 equatorial", "energy_above_the_lowest_kj_per_mol": 11.7}
{"conformer": "4", "shape": "C1-C2-C4-O5 -93°; C2-C4-O6-C7 -178°; C4-O6-C7-C8 65°; C1-C2-C13-C14 -51°; C17-C18-N19-N20 -160°; C2 on C13 equatorial; N19 on C18 equatorial", "energy_above_the_lowest_kj_per_mol": 16.6}
{"conformer": "5", "shape": "C1-C2-C4-O5 -163°; C2-C4-O6-C7 180°; C4-O6-C7-C8 72°; C1-C2-C13-C14 -152°; C17-C18-N19-N20 51°; C2 on C13 equatorial; N19 on C18 equatorial", "energy_above_the_lowest_kj_per_mol": 19.0}